Proton affinities (calculated, isolated molecules, 298.15 K, ±2 kJ/mol)

Sc1ncccn1

{"ion_formed": "Sc1nccc[nH+]1", "atom": "N", "proton_affinity_kj_per_mol": 892}
{"ion_formed": "[SH2+]c1ncccn1", "atom": "S", "proton_affinity_kj_per_mol": 767}

CSN1CCC(Br)C1

{"ion_formed": "CS[NH+]1CCC(Br)C1", "atom": "N", "proton_affinity_kj_per_mol": 917}
{"ion_formed": "C[SH+]N1CCC(Br)C1", "atom": "S", "proton_affinity_kj_per_mol": 859}

C=C(C)CS(N)(=O)=O

{"ion_formed": "C=C(C)CS(N)(=O)=[OH+]", "atom": "O", "proton_affinity_kj_per_mol": 805}

O=Cc1cocc1S

{"ion_formed": "[OH+]=Cc1cocc1S", "atom": "O", "proton_affinity_kj_per_mol": 826}

O=C1NC(=O)C(c2ccco2)C1F

{"ion_formed": "O=C1NC(=[OH+])C(c2ccco2)C1F", "atom": "O", "proton_affinity_kj_per_mol": 818}
{"ion_formed": "O=C1NC(=[OH+])C(F)C1c1ccco1", "atom": "O", "proton_affinity_kj_per_mol": 808}

CC(=O)C1CCCC1C(C)C

{"ion_formed": "CC(=[OH+])C1CCCC1C(C)C", "atom": "O", "proton_affinity_kj_per_mol": 858}

CSc1ccc(CN)[nH]1

{"ion_formed": "CSc1ccc(C[NH3+])[nH]1", "atom": "N", "proton_affinity_kj_per_mol": 911}
{"ion_formed": "C[SH+]c1ccc(CN)[nH]1", "atom": "S", "proton_affinity_kj_per_mol": 855}

CCC(=O)OC(=O)CSC

{"ion_formed": "CCC(=O)OC(=[OH+])CSC", "atom": "O", "proton_affinity_kj_per_mol": 846}
{"ion_formed": "CCC(=[OH+])OC(=O)CSC", "atom": "O", "proton_affinity_kj_per_mol": 840}
{"ion_formed": "CCC(=O)OC(=O)C[SH+]C", "atom": "S", "proton_affinity_kj_per_mol": 829}

CC(=O)OC1CCC(C)CC1

{"ion_formed": "CC(=[OH+])OC1CCC(C)CC1", "atom": "O", "proton_affinity_kj_per_mol": 851}
{"ion_formed": "CC(=O)[OH+]C1CCC(C)CC1", "atom": "O", "proton_affinity_kj_per_mol": 779}

O=C(CO)OC[N+](=O)[O-]

{"ion_formed": "O=[N+]([O-])COC(=[OH+])CO", "atom": "O", "proton_affinity_kj_per_mol": 782}
{"ion_formed": "O=C(C[OH2+])OC[N+](=O)[O-]", "atom": "O", "proton_affinity_kj_per_mol": 760}
{"ion_formed": "O=C(CO)[OH+]C[N+](=O)[O-]", "atom": "O", "proton_affinity_kj_per_mol": 709}

NC(CO)C(=O)OCS

{"ion_formed": "[NH3+]C(CO)C(=O)OCS", "atom": "N", "proton_affinity_kj_per_mol": 920}
{"ion_formed": "NC(CO)C(=[OH+])OCS", "atom": "O", "proton_affinity_kj_per_mol": 877}
{"ion_formed": "NC(CO)C(=O)OC[SH2+]", "atom": "S", "proton_affinity_kj_per_mol": 762}

CC(C)C1NCCCN1

{"ion_formed": "CC(C)C1NCCC[NH2+]1", "atom": "N", "proton_affinity_kj_per_mol": 971}